Computed bond lengths and angles (gas phase, atoms numbered as in the SMILES, hydrogens last):

NN[C@H]1CNC[C@H](Cl)[C@H](CSc2cnncn2)C1

bond: length (Å)
N1-N2: 1.426
N2-C3: 1.463
C3-C4: 1.543
C4-N5: 1.451
N5-C6: 1.445
C6-C7: 1.524
C7-Cl8: 1.810
C7-C9: 1.525
C9-C10: 1.529
C10-S11: 1.806
S11-C12: 1.746
C12:C13: 1.410
C13:N14: 1.316
N14:N15: 1.344
N15:C16: 1.321
C16:N17: 1.344
C9-C18: 1.533
C18-C3: 1.523
N17:C12: 1.319
N1-H19: 1.010
N1-H20: 1.018
N2-H21: 1.012
C3-H22: 1.103
C4-H23: 1.093
C4-H24: 1.091
N5-H25: 1.010
C6-H26: 1.094
C6-H27: 1.090
C7-H28: 1.090
C9-H29: 1.094
C10-H30: 1.090
C10-H31: 1.088
C13-H32: 1.082
C16-H33: 1.081
C18-H34: 1.090
C18-H35: 1.094

angle: value (degrees)
N1-N2-C3: 114.1
N2-C3-C4: 108.4
N2-C3-C18: 108.6
C4-C3-C18: 114.7
C3-C4-N5: 118.6
C4-N5-C6: 115.7
N5-C6-C7: 118.2
C6-C7-Cl8: 108.7
C6-C7-C9: 114.9
Cl8-C7-C9: 110.7
C7-C9-C10: 111.7
C7-C9-C18: 113.2
C10-C9-C18: 109.1
C9-C10-S11: 114.7

NN[C@H]1CNC[C@@H](Cl)[C@@H](CSc2cnncn2)C1

bond: length (Å)
N1-N2: 1.425
N2-C3: 1.459
C3-C4: 1.525
C4-N5: 1.458
N5-C6: 1.456
C6-C7: 1.529
C7-Cl8: 1.803
C7-C9: 1.525
C9-C10: 1.525
C10-S11: 1.807
S11-C12: 1.743
C12:C13: 1.412
C13:N14: 1.315
N14:N15: 1.346
N15:C16: 1.320
C16:N17: 1.344
C9-C18: 1.534
C18-C3: 1.526
N17:C12: 1.320
N1-H19: 1.010
N1-H20: 1.017
N2-H21: 1.011
C3-H22: 1.103
C4-H23: 1.090
C4-H24: 1.099
N5-H25: 1.008
C6-H26: 1.096
C6-H27: 1.089
C7-H28: 1.087
C9-H29: 1.091
C10-H30: 1.089
C10-H31: 1.088
C13-H32: 1.082
C16-H33: 1.081
C18-H34: 1.093
C18-H35: 1.094

angle: value (degrees)
N1-N2-C3: 114.6
N2-C3-C4: 108.6
N2-C3-C18: 108.4
C4-C3-C18: 113.5
C3-C4-N5: 112.9
C4-N5-C6: 112.9
N5-C6-C7: 111.8
C6-C7-Cl8: 106.9
C6-C7-C9: 113.7
Cl8-C7-C9: 111.9
C7-C9-C10: 113.2
C7-C9-C18: 113.3
C10-C9-C18: 110.0
C9-C10-S11: 114.6

NN[C@H]1CNC[C@@H](Nc2nnc[nH]2)[C@H]1B(O)O

bond: length (Å)
N1-N2: 1.429
N2-C3: 1.474
C3-C4: 1.528
C4-N5: 1.456
N5-C6: 1.456
C6-C7: 1.529
C7-N8: 1.469
N8-C9: 1.365
C9:N10: 1.313
N10:N11: 1.393
N11:C12: 1.296
C12:N13: 1.372
C7-C14: 1.538
C14-B15: 1.592
B15-O16: 1.348
B15-O17: 1.373
C14-C3: 1.538
N13:C9: 1.362
N1-H18: 1.010
N1-H19: 1.018
N2-H20: 1.014
C3-H21: 1.099
C4-H22: 1.093
C4-H23: 1.090
N5-H24: 1.013
C6-H25: 1.089
C6-H26: 1.093
C7-H27: 1.090
N8-H28: 1.016
C12-H29: 1.075
N13-H30: 1.003
C14-H31: 1.100
O16-H32: 0.977
O17-H33: 0.961

angle: value (degrees)
N1-N2-C3: 114.2
N2-C3-C4: 110.6
N2-C3-C14: 109.1
C4-C3-C14: 110.5
C3-C4-N5: 114.9
C4-N5-C6: 111.3
N5-C6-C7: 113.5
C6-C7-N8: 108.2
C6-C7-C14: 110.0
N8-C7-C14: 112.9
C7-N8-C9: 118.5
N8-C9-N10: 127.2
N8-C9-N13: 122.9
N10-C9-N13: 109.9

NN[C@H]1CNC[C@]2(S(=O)(=O)[C@H]3C[C@H]4CN[C@H]4C3)CC[C@@H]12

bond: length (Å)
N1-N2: 1.432
N2-C3: 1.450
C3-C4: 1.549
C4-N5: 1.468
N5-C6: 1.460
C6-C7: 1.534
C7-S8: 1.802
S8=O9: 1.445
S8=O10: 1.446
S8-C11: 1.819
C11-C12: 1.539
C12-C13: 1.526
C13-C14: 1.543
C14-N15: 1.486
N15-C16: 1.481
C16-C17: 1.527
C7-C18: 1.564
C18-C19: 1.558
C19-C20: 1.541
C20-C3: 1.519
C20-C7: 1.543
C17-C11: 1.538
C16-C13: 1.553
N1-H21: 1.015
N1-H22: 1.010
N2-H23: 1.014
C3-H24: 1.092
C4-H25: 1.093
C4-H26: 1.089
N5-H27: 1.010
C6-H28: 1.094
C6-H29: 1.091
C11-H30: 1.090
C12-H31: 1.091
C12-H32: 1.088
C13-H33: 1.087
C14-H34: 1.089
C14-H35: 1.091
N15-H36: 1.012
C16-H37: 1.090
C17-H38: 1.092
C17-H39: 1.089
C18-H40: 1.088
C18-H41: 1.090
C19-H42: 1.087
C19-H43: 1.083
C20-H44: 1.100

angle: value (degrees)
N1-N2-C3: 110.8
N2-C3-C4: 110.7
N2-C3-C20: 119.0
C4-C3-C20: 102.8
C3-C4-N5: 117.3
C4-N5-C6: 117.1
N5-C6-C7: 110.4
C6-C7-S8: 108.7
C6-C7-C18: 128.9
C6-C7-C20: 107.7
S8-C7-C18: 107.1
S8-C7-C20: 118.0
C18-C7-C20: 85.6
C7-S8-O9: 110.1

NN[C@H]1CNCN[C@H](O)C1

bond: length (Å)
N1-N2: 1.431
N2-C3: 1.462
C3-C4: 1.522
C4-N5: 1.463
N5-C6: 1.469
C6-N7: 1.450
N7-C8: 1.447
C8-O9: 1.423
C8-C10: 1.535
C10-C3: 1.525
N1-H11: 1.015
N1-H12: 1.010
N2-H13: 1.014
C3-H14: 1.097
C4-H15: 1.087
C4-H16: 1.098
N5-H17: 1.009
C6-H18: 1.088
C6-H19: 1.095
N7-H20: 1.011
C8-H21: 1.089
O9-H22: 0.967
C10-H23: 1.092
C10-H24: 1.093

angle: value (degrees)
N1-N2-C3: 109.9
N2-C3-C4: 108.6
N2-C3-C10: 107.8
C4-C3-C10: 113.8
C3-C4-N5: 111.2
C4-N5-C6: 112.2
N5-C6-N7: 114.7
C6-N7-C8: 115.9
N7-C8-O9: 112.3
N7-C8-C10: 112.1
O9-C8-C10: 112.0
C8-C10-C3: 115.4

NN[C@H]1CNCSC1

bond: length (Å)
N1-N2: 1.425
N2-C3: 1.459
C3-C4: 1.529
C4-N5: 1.456
N5-C6: 1.439
C6-S7: 1.827
S7-C8: 1.806
C8-C3: 1.521
N1-H9: 1.010
N1-H10: 1.017
N2-H11: 1.011
C3-H12: 1.102
C4-H13: 1.090
C4-H14: 1.093
N5-H15: 1.012
C6-H16: 1.087
C6-H17: 1.090
C8-H18: 1.092
C8-H19: 1.091

angle: value (degrees)
N1-N2-C3: 114.4
N2-C3-C4: 109.3
N2-C3-C8: 108.3
C4-C3-C8: 110.8
C3-C4-N5: 115.3
C4-N5-C6: 113.0
N5-C6-S7: 115.0
C6-S7-C8: 95.6
S7-C8-C3: 111.8